**Conformers, computed (gas phase, atoms numbered as in the SMILES, hydrogens last, ±0.1 kcal/mol)**

C=CO[C@H](/C=C\C(C)=O)CC(=O)O:

conformer	shape	ΔE (kcal/mol)
1	C1-C2-O3-C4 2°; C2-O3-C4-C5 -76°; O3-C4-C5-C6 162°; C5-C6-C7-C8 -168°; O3-C4-C10-C11 -68°	0.00
2	C1-C2-O3-C4 -1°; C2-O3-C4-C5 -161°; O3-C4-C5-C6 150°; C5-C6-C7-C8 -174°; O3-C4-C10-C11 -167°	1.08
3	C1-C2-O3-C4 157°; C2-O3-C4-C5 -86°; O3-C4-C5-C6 158°; C5-C6-C7-C8 -167°; O3-C4-C10-C11 -68°	1.42
4	C1-C2-O3-C4 -160°; C2-O3-C4-C5 -159°; O3-C4-C5-C6 156°; C5-C6-C7-C8 -169°; O3-C4-C10-C11 62°	1.85
5	C1-C2-O3-C4 -159°; C2-O3-C4-C5 -159°; O3-C4-C5-C6 157°; C5-C6-C7-C8 -171°; O3-C4-C10-C11 49°	2.93

CN(C)/C=C\N(C)CCc1ccccc1:

conformer	shape	ΔE (kcal/mol)
1	C1-N2-C4-C5 -52°; C4-C5-N6-C7 -59°; C5-N6-C8-C9 -70°; N6-C8-C9-C10 -62°; C8-C9-C10-C11 -81°	0.00
2	C1-N2-C4-C5 -163°; C4-C5-N6-C7 174°; C5-N6-C8-C9 59°; N6-C8-C9-C10 -176°; C8-C9-C10-C11 -102°	0.02
3	C1-N2-C4-C5 69°; C4-C5-N6-C7 -178°; C5-N6-C8-C9 52°; N6-C8-C9-C10 58°; C8-C9-C10-C11 -102°	0.47
4	C1-N2-C4-C5 179°; C4-C5-N6-C7 -59°; C5-N6-C8-C9 -71°; N6-C8-C9-C10 179°; C8-C9-C10-C11 -85°	0.94
5	C1-N2-C4-C5 54°; C4-C5-N6-C7 -175°; C5-N6-C8-C9 -157°; N6-C8-C9-C10 175°; C8-C9-C10-C11 -71°	1.09

N#CCN(C=O)COc1ccccc1:

conformer	shape	ΔE (kcal/mol)
1	C2-C3-N4-C5 112°; C3-N4-C5-O6 -180°; C3-N4-C7-O8 -56°; N4-C7-O8-C9 -72°; C7-O8-C9-C10 173°	0.00
2	C2-C3-N4-C5 -132°; C3-N4-C5-O6 7°; C3-N4-C7-O8 70°; N4-C7-O8-C9 -177°; C7-O8-C9-C10 179°	0.26
3	C2-C3-N4-C5 131°; C3-N4-C5-O6 -6°; C3-N4-C7-O8 -69°; N4-C7-O8-C9 172°; C7-O8-C9-C10 -174°	0.26
4	C2-C3-N4-C5 -87°; C3-N4-C5-O6 -4°; C3-N4-C7-O8 -74°; N4-C7-O8-C9 -74°; C7-O8-C9-C10 -71°	0.60
5	C2-C3-N4-C5 -88°; C3-N4-C5-O6 -7°; C3-N4-C7-O8 -71°; N4-C7-O8-C9 172°; C7-O8-C9-C10 9°	1.75

CC(C)(C)C[C@H](Cl)CO:

conformer	shape	ΔE (kcal/mol)
1	C1-C2-C5-C6 -65°; C2-C5-C6-Cl7 -89°; C5-C6-C8-O9 -179°; C6-C8-O9-H24 -57°	0.00
2	C1-C2-C5-C6 -174°; C2-C5-C6-Cl7 -140°; C5-C6-C8-O9 -176°; C6-C8-O9-H24 -58°	0.55
3	C1-C2-C5-C6 -63°; C2-C5-C6-Cl7 -86°; C5-C6-C8-O9 57°; C6-C8-O9-H24 60°	0.65
4	C1-C2-C5-C6 -174°; C2-C5-C6-Cl7 -144°; C5-C6-C8-O9 58°; C6-C8-O9-H24 59°	1.01
5	C1-C2-C5-C6 180°; C2-C5-C6-Cl7 -85°; C5-C6-C8-O9 -64°; C6-C8-O9-H24 -77°	1.57